# Geometry and vibrations, computed (gas phase, Å, at the energy minimum)

## CCc1cccc([C@H](C)[C@@]2(S(C)(=O)=O)CCSCNC2)c1NC, C17H28N2O2S2

51
CCc1cccc([C@H](C)[C@@]2(S(C)(=O)=O)CCSCNC2)c1NC
C 1.75 -0.20 -1.01
H 1.48 -0.85 -1.83
N -2.87 -2.68 -1.31
C 0.01 -2.42 -0.02
H 4.54 2.38 3.78
C 4.22 1.71 2.98
O -3.42 1.35 -0.95
H 3.58 0.41 -1.95
C -1.14 -0.44 -2.25
C -0.36 -0.94 0.16
H -1.09 2.46 -1.81
H 0.85 -2.65 0.64
C -2.75 -1.48 -0.50
H -3.68 -0.93 -0.64
H 0.17 0.25 4.29
C 0.91 -0.10 0.10
H 1.87 0.29 3.81
H 0.33 -2.65 -1.03
H 3.27 3.26 1.84
H -3.12 0.22 -2.92
O -2.24 1.07 1.20
C 2.53 1.41 1.13
H -2.00 -3.17 -1.44
H -0.48 0.81 2.13
H 2.18 2.45 2.95
H 5.06 1.59 2.29
H -3.95 -3.58 -2.84
H 0.83 -1.03 3.24
H -0.56 -1.34 -2.49
N 0.51 0.89 2.34
H -0.07 2.17 -0.36
C 1.31 0.71 1.18
H -2.70 -1.76 0.55
C -3.63 -2.59 -2.52
C 0.86 0.05 3.47
C 3.00 2.29 2.25
S -2.20 1.10 -0.24
C 3.33 1.29 -0.01
C -1.54 -0.53 -0.78
H -0.82 -3.07 0.25
H -1.49 3.26 -0.27
C -1.07 2.37 -0.73
H -0.76 -0.85 1.17
H -0.44 0.39 -2.37
C -2.25 -0.32 -3.30
H -4.52 -1.99 -2.32
H 4.26 1.85 -0.06
C 2.95 0.50 -1.08
H 4.00 0.74 3.41
H -1.88 0.22 -4.16
S -2.78 -1.91 -3.98

Frequencies (harmonic, cm-1): 25, 41, 61, 69, 87, 93, 100, 116, 132, 163, 173, 185, 187, 195, 199, 222, 233, 237, 239, 260, 270, 289, 292, 307, 320, 336, 352, 363, 372, 394, 426, 448, 475, 478, 509, 530, 542, 555, 575, 603, 622, 637, 670, 692, 716, 728, 760, 778, 787, 798, 810, 819, 840, 850, 880, 920, 930, 952, 972, 974, 982, 990, 998, 1000, 1038, 1054, 1057, 1073, 1086, 1092, 1096, 1118, 1136, 1152, 1154, 1175, 1179, 1191, 1197, 1221, 1238, 1254, 1263, 1270, 1277, 1291, 1314, 1316, 1331, 1338, 1344, 1350, 1360, 1365, 1380, 1386, 1412, 1414, 1416, 1454, 1456, 1463, 1471, 1477, 1484, 1491, 1496, 1497, 1500, 1501, 1506, 1507, 1515, 1516, 1521, 1534, 1546, 1636, 1638, 2973, 3037, 3040, 3041, 3050, 3053, 3056, 3062, 3068, 3084, 3087, 3098, 3103, 3107, 3115, 3116, 3119, 3123, 3124, 3130, 3132, 3164, 3167, 3187, 3190, 3207, 3549, 3586
Zero-point energy: 1154 kJ/mol
Entropy at 298.15 K (vibrations below 60 cm^-1 counted as 60): 674.5 J/(mol K)
Rotational constants (GHz): 0.438, 0.143, 0.134

## CCc1cccc(C=O)c1N(C)CC, C12H17NO

31
CCc1cccc(C=O)c1N(C)CC
C -1.31 -1.18 -1.48
C 0.33 -0.35 0.14
H -0.30 2.85 -0.57
H -1.42 -1.53 2.54
H 2.13 2.49 -0.24
H -1.68 -0.28 -1.99
C 1.90 1.48 0.06
H 0.09 1.01 -2.98
C 2.85 0.73 0.74
N -0.94 -0.97 -0.09
C -2.05 -0.51 0.74
C -0.30 1.86 -1.02
H -1.33 1.49 -0.95
C 2.54 -0.57 1.13
C 1.29 -1.10 0.82
H 3.81 1.16 0.97
C 0.09 1.98 -2.49
H -0.59 2.64 -3.03
O 1.79 -3.15 1.92
C 1.03 -2.51 1.23
H -2.59 -0.23 2.79
H -2.39 0.50 0.46
C 0.64 0.97 -0.26
H -2.09 -1.93 -1.53
H -0.44 -1.55 -2.03
H -0.91 0.16 2.45
H 1.10 2.39 -2.59
H 3.25 -1.19 1.66
C -1.72 -0.53 2.22
H 0.09 -2.94 0.86
H -2.88 -1.19 0.54

Frequencies (harmonic, cm-1): 44, 59, 76, 103, 130, 155, 165, 186, 212, 217, 246, 271, 273, 297, 333, 374, 399, 438, 480, 541, 561, 583, 606, 740, 783, 788, 800, 811, 820, 902, 912, 946, 1002, 1005, 1034, 1045, 1062, 1093, 1094, 1114, 1127, 1160, 1178, 1184, 1232, 1261, 1266, 1280, 1301, 1323, 1339, 1363, 1387, 1403, 1414, 1425, 1458, 1486, 1489, 1497, 1500, 1503, 1505, 1509, 1519, 1521, 1535, 1626, 1635, 1734, 2951, 2981, 3019, 3040, 3043, 3050, 3051, 3064, 3113, 3117, 3120, 3123, 3124, 3142, 3162, 3193, 3207
Zero-point energy: 702 kJ/mol
Entropy at 298.15 K (vibrations below 60 cm^-1 counted as 60): 502.1 J/(mol K)
Rotational constants (GHz): 0.838, 0.632, 0.452

## CCc1cccc(C[C@H]2CC[C@]3(SC)CC[C@H]23)c1, C17H24S

42
CCc1cccc(C[C@H]2CC[C@]3(SC)CC[C@H]23)c1
C -2.73 0.78 1.74
H 3.76 -1.69 -0.90
C 0.20 -1.20 -1.57
H -3.15 -0.15 1.35
H 2.70 -1.08 -3.84
H -1.13 2.39 -0.77
H 0.36 0.52 0.48
H -0.59 1.60 -3.30
H -0.33 3.28 1.48
H -2.53 0.67 -1.86
H 2.48 -2.12 0.23
C 1.81 -0.80 -3.30
C 0.78 -1.20 2.83
C -0.66 1.68 2.99
C 1.11 0.35 -3.68
H -1.42 2.30 3.47
C -1.25 0.57 2.08
H -3.31 1.07 2.61
H 1.46 0.94 -4.51
H 1.03 -2.24 3.02
C 2.13 -2.79 -1.80
C 3.05 -2.47 -0.62
C 1.36 -1.58 -2.25
H 1.31 -0.86 1.94
C -0.44 1.15 0.87
C -1.74 0.36 -1.16
H 0.02 1.31 3.76
H 3.61 -3.36 -0.31
H -2.62 2.84 1.08
H 1.43 -3.58 -1.51
H 1.07 -0.60 3.69
C -0.52 -0.06 -1.93
H -0.17 -1.80 -0.75
C 0.05 2.30 1.77
C -1.47 1.52 -0.19
H -3.63 1.84 0.04
H 1.14 2.37 1.86
H 2.72 -3.18 -2.63
S -1.00 -1.15 2.56
C -2.72 1.85 0.64
C -0.05 0.71 -3.00
H -2.11 -0.50 -0.60

Frequencies (harmonic, cm-1): 6, 27, 37, 57, 64, 89, 130, 136, 167, 196, 214, 218, 248, 288, 298, 314, 319, 323, 381, 404, 416, 460, 476, 522, 575, 599, 637, 672, 717, 736, 741, 748, 787, 790, 808, 834, 868, 880, 902, 918, 924, 928, 952, 961, 970, 975, 982, 991, 1002, 1009, 1016, 1018, 1037, 1064, 1073, 1092, 1112, 1115, 1136, 1172, 1182, 1193, 1202, 1207, 1228, 1234, 1244, 1256, 1270, 1273, 1277, 1294, 1314, 1337, 1338, 1345, 1352, 1353, 1356, 1365, 1389, 1409, 1470, 1476, 1482, 1488, 1491, 1494, 1495, 1497, 1503, 1511, 1513, 1527, 1636, 1655, 3030, 3033, 3035, 3042, 3042, 3046, 3048, 3058, 3064, 3083, 3083, 3092, 3099, 3103, 3112, 3115, 3117, 3128, 3129, 3141, 3142, 3165, 3171, 3194
Zero-point energy: 972 kJ/mol
Entropy at 298.15 K (vibrations below 60 cm^-1 counted as 60): 571.8 J/(mol K)
Rotational constants (GHz): 0.553, 0.280, 0.218

## CCc1cccc(CO)c1COC(F)(F)F, C11H13F3O2

29
CCc1cccc(CO)c1COC(F)(F)F
H -2.72 -1.58 0.46
H -0.83 -0.70 2.72
H 1.89 1.72 -1.50
C 1.51 -1.55 -1.68
C 0.23 -0.11 -0.23
O -0.79 2.02 -0.46
F -1.87 3.13 1.14
H -1.23 -3.14 -0.52
F -0.07 3.98 0.33
C -1.13 3.22 0.03
C 0.04 1.23 0.43
H -1.29 -2.36 2.36
H 0.73 -3.53 -1.97
H -2.51 -1.21 2.91
H 2.37 -1.70 -2.33
H 3.56 0.16 0.13
C -0.51 -2.35 -0.67
C -1.62 -1.33 2.30
H 2.99 0.50 -2.14
H 0.99 1.74 0.58
H -0.46 1.13 1.38
C 2.37 0.77 -1.28
O 3.17 1.00 -0.13
C -0.71 -1.12 -0.04
H -2.28 0.08 0.79
C -1.91 -0.95 0.84
F -1.85 3.85 -0.89
C 0.59 -2.57 -1.49
C 1.34 -0.31 -1.07

Frequencies (harmonic, cm-1): 16, 27, 56, 85, 95, 102, 115, 160, 190, 210, 234, 294, 304, 351, 373, 383, 439, 448, 452, 524, 533, 560, 623, 626, 651, 671, 708, 777, 796, 822, 854, 887, 911, 929, 980, 987, 996, 1043, 1051, 1053, 1086, 1104, 1124, 1184, 1185, 1194, 1225, 1258, 1266, 1268, 1284, 1309, 1311, 1343, 1361, 1369, 1415, 1421, 1432, 1500, 1504, 1507, 1510, 1519, 1527, 1556, 1641, 1647, 3037, 3037, 3056, 3092, 3095, 3108, 3116, 3121, 3152, 3170, 3176, 3199, 3834
Zero-point energy: 601 kJ/mol
Entropy at 298.15 K (vibrations below 60 cm^-1 counted as 60): 525.3 J/(mol K)
Rotational constants (GHz): 0.674, 0.372, 0.282